Bonds broken and formed, calculated (isolated molecules, 298.15 K, bond dissociation enthalpies in kcal/mol, machine-learned potential, ±0.6 kcal/mol):

CC(=O)c1nccc(C2CC2)n1 + hydrogen chloride (Cl) -> chloromethane (CCl) + O=Cc1nccc(C2CC2)n1: ΔH 14.2 kcal/mol
  broken: C-C in CC(=O)c1nccc(C2CC2)n1 86.5, Cl-H in hydrogen chloride (Cl) 103.0
  formed: C-Cl in chloromethane (CCl) 83.6, C-H in O=Cc1nccc(C2CC2)n1 91.7

CC(C)(C)c1ccnc(-c2ccccc2)n1 + hydrogen fluoride (F) -> Fc1ccnc(-c2ccccc2)n1 + isobutane (CC(C)C): ΔH 9.7 kcal/mol
  broken: C-C in CC(C)(C)c1ccnc(-c2ccccc2)n1 96.1, F-H in hydrogen fluoride (F) 136.3
  formed: C-F in Fc1ccnc(-c2ccccc2)n1 125.9, C-H in isobutane (CC(C)C) 96.8

CC(C)(C)c1ccnc(Br)n1 + chloromethane (CCl) -> neopentane (CC(C)(C)C) + Clc1ccnc(Br)n1: ΔH 1.9 kcal/mol
  broken: C-C in CC(C)(C)c1ccnc(Br)n1 98.1, C-Cl in chloromethane (CCl) 83.6
  formed: C-C in neopentane (CC(C)(C)C) 87.6, C-Cl in Clc1ccnc(Br)n1 92.2